Isomers (calculated, isolated molecules, 298.15 K)

C15H24FN5O (±1.3 kJ/mol)

| isomer | relative enthalpy (kJ/mol) |
| --- | --- |
| CC(C)[C@@H]1CN[C@@]2(N(N)CC(=O)c3ncc[nH]3)CC[C@H](F)[C@@H]12 | 0 |
| CC(C)[C@@H]1CN[C@@]2(N(N)CC(=O)c3ncc[nH]3)CC[C@@H](F)[C@H]12 | 74 |
| CC(C)[C@@H]1CN[C@]2(N(N)CC(=O)c3ncc[nH]3)CC[C@@H](F)[C@@H]12 | 79 |
| CC(C)[C@@H]1CN[C@@]2(N(N)CC(=O)c3ncc[nH]3)CC[C@H](F)[C@H]12 | 94 |

C11H18N4O6S (±1.3 kJ/mol)

| isomer | relative enthalpy (kJ/mol) |
| --- | --- |
| CS(=O)(=O)[C@@]1(OC/C=N/O)CCC[C@@H](NCc2cnno2)O1 | 0 |
| CS(=O)(=O)[C@@]1(OC/C=N\O)CCC[C@H](NCc2cnno2)O1 | 1 |
| CS(=O)(=O)[C@@]1(OC/C=N/O)CCC[C@H](NCc2cnno2)O1 | 12 |

C8H13NOS (±0.9 kJ/mol)

| isomer | relative enthalpy (kJ/mol) |
| --- | --- |
| C1C[C@@H]2CNCO[C@]23S[C@@H]3C1 | 0 |
| C1C[C@@H]2CNCO[C@@]23S[C@H]3C1 | 17 |
| C1C[C@@H]2CNCO[C@@]23S[C@@H]3C1 | 120 |
| C1C[C@@H]2CNCO[C@]23S[C@H]3C1 | 262 |

C12H17NO (±3 kJ/mol)

| isomer | relative enthalpy (kJ/mol) |
| --- | --- |
| C[C@@H](CCc1ccccc1)CC(N)=O | 0 |
| CCCC(=O)NCc1ccc(C)cc1 | 14 |
| CC/C(=N\CCc1ccccc1)OC | 117 |

C7H4ClN (±1.7 kJ/mol)

| isomer | relative enthalpy (kJ/mol) |
| --- | --- |
| N#Cc1ccc(Cl)cc1 | 0 |
| N#Cc1cccc(Cl)c1 | 2 |
| C#Cc1ccc(Cl)nc1 | 154 |
| C#Cc1cnccc1Cl | 163 |
| C#Cc1ccncc1Cl | 167 |

C8H8O2S (±2 kJ/mol)

| isomer | relative enthalpy (kJ/mol) |
| --- | --- |
| O=C(O)c1cc2c(s1)CCC2 | 0 |
| O=C(O)[C@@H]1Cc2ccsc2C1 | 10 |
| CC(=O)c1ccc(C(C)=O)s1 | 45 |

C7H10N2O3 (±0.9 kJ/mol)

| isomer | relative enthalpy (kJ/mol) |
| --- | --- |
| CC(=O)O[C@@H]1CO[C@@H](C=[N+]=[N-])C1 | 0 |
| CC(=O)O[C@@H]1CO[C@H](C=[N+]=[N-])C1 | 2 |

C10H12O2S (±1 kJ/mol)

| isomer | relative enthalpy (kJ/mol) |
| --- | --- |
| C=C[C@@H](S)OC/C=C/c1ccco1 | 0 |
| C=C[C@@H](S)OC/C=C\c1ccco1 | 3 |